Distorted molecules, calculated positions (Å) and forces (eV/Å, ±0.009). Atoms in the order of the SMILES, hydrogens last

O=C/C(=C\C(=O)O)C1CC1:

Energy above the relaxed shape: 2.499 eV

{"atoms": ["O", "C", "C", "C", "C", "O", "O", "C", "C", "C", "H", "H", "H", "H", "H", "H", "H", "H"],
 "positions": [[-1.696, 0.403, -2.523], [-0.475, 0.368, -2.14], [-0.291, 0.015, -0.647], [1.034, -0.042, -0.084], [2.353, -0.085, -0.814], [2.541, -0.025, -1.992], [3.428, 0.098, -0.004], [-1.445, -0.09, 0.247], [-1.453, 0.594, 1.689], [-1.546, -0.83, 1.474], [0.422, 0.324, -2.773], [1.039, -0.257, 1.059], [4.093, 0.213, -0.443], [-2.349, 0.087, -0.267], [-2.418, 1.095, 1.891], [-0.532, 0.983, 1.863], [-2.37, -1.389, 1.58], [-0.576, -1.44, 1.716]],
 "forces": [[4.255, 0.432, 0.417], [-4.449, -1.797, 1.147], [4.297, 0.781, 0.469], [-2.267, -1.327, 0.653], [-0.029, 1.927, 0.994], [-0.601, -0.62, -1.44], [-12.434, -2.493, 8.879], [-0.066, 1.967, -1.078], [-3.405, -0.378, -1.818], [5.502, -2.271, 0.919], [-0.385, 0.513, -0.054], [0.464, 0.46, -2.183], [11.601, 1.893, -8.064], [-0.848, -0.024, -0.513], [1.151, 0.105, 0.072], [2.099, 1.354, 1.062], [-2.976, -1.586, 0.827], [-1.911, 1.068, -0.289]]}

C=C/C=C(/C(=O)CC(C)=O)c1ccccc1:

Energy above the relaxed shape: 0.351 eV

{"atoms": ["C", "C", "C", "C", "C", "O", "C", "C", "C", "O", "C", "C", "C", "C", "C", "C", "H", "H", "H", "H", "H", "H", "H", "H", "H", "H", "H", "H", "H", "H"],
 "positions": [[0.619, -2.874, 3.476], [0.424, -2.181, 2.325], [1.132, -0.946, 2.019], [0.969, -0.188, 0.899], [1.744, 1.101, 0.812], [2.619, 1.384, 1.589], [1.344, 2.087, -0.284], [-0.07, 2.499, -0.185], [-0.826, 2.807, -1.47], [-0.619, 2.605, 0.897], [0.058, -0.581, -0.172], [-1.367, -0.458, 0.015], [-2.244, -0.829, -1.016], [-1.757, -1.196, -2.256], [-0.394, -1.233, -2.454], [0.496, -0.922, -1.423], [1.329, -2.469, 4.223], [0.152, -3.817, 3.62], [-0.192, -2.577, 1.549], [1.809, -0.552, 2.767], [1.98, 2.954, -0.18], [1.491, 1.636, -1.299], [-1.753, 3.225, -1.303], [-0.888, 1.86, -2.034], [-0.215, 3.473, -2.075], [-1.692, -0.167, 0.982], [-3.29, -0.779, -0.842], [-2.452, -1.455, -3.04], [0.037, -1.554, -3.439], [1.56, -0.987, -1.624]],
 "forces": [[0.807, 1.444, -0.589], [0.87, -0.081, 0.58], [-0.329, 0.459, -0.066], [0.58, -0.446, 0.936], [-0.605, -0.051, -0.429], [0.434, 0.009, 0.361], [0.766, -1.2, -0.997], [-1.92, 0.722, 0.372], [2.621, -1.392, -0.376], [0.252, -0.104, -0.198], [-2.341, 0.942, 0.169], [1.426, -1.117, -1.073], [0.843, 0.656, 1.045], [-0.11, -0.114, -0.137], [1.022, -0.505, -1.276], [0.483, -0.452, -0.949], [-0.638, -0.449, -0.391], [-0.269, -0.483, 0.303], [-0.491, -0.251, -0.283], [0.065, -0.046, 0.05], [0.191, 0.267, -0.05], [0.146, 0.333, 0.812], [-1.892, 0.704, 0.515], [-0.179, 0.325, 0.153], [0.044, 0.132, -0.138], [-0.498, 0.298, 0.583], [-0.735, 0.022, 0.099], [0.056, -0.039, -0.127], [-0.581, 0.421, 1.052], [-0.02, -0.001, 0.046]]}

C=C[C@H](C=O)O/C=C\Br:

Energy above the relaxed shape: 0.717 eV

{"atoms": ["C", "C", "C", "C", "O", "O", "C", "C", "Br", "H", "H", "H", "H", "H", "H", "H"],
 "positions": [[-0.877, 1.631, -0.368], [0.358, 1.537, 0.153], [0.987, 0.27, 0.197], [2.274, 0.301, -0.782], [3.242, 0.83, -0.434], [0.164, -0.861, -0.259], [-0.718, -1.32, 0.71], [-1.774, -2.074, 0.37], [-2.118, -2.517, -1.363], [-1.371, 2.659, -0.371], [-1.45, 0.839, -0.793], [0.91, 2.42, 0.538], [1.423, -0.016, 1.251], [2.108, -0.365, -1.711], [-0.55, -1.015, 1.726], [-2.454, -2.399, 1.148]],
 "forces": [[-0.329, 3.106, 0.409], [-1.955, 1.877, -0.117], [2.925, -3.702, 0.59], [-4.593, -3.215, -0.134], [3.255, 1.838, 0.445], [0.251, 0.888, 1.23], [0.034, 0.16, -1.416], [0.651, 0.66, 1.471], [-0.329, -0.344, -0.976], [0.706, -1.547, -0.116], [-0.016, -0.55, -0.008], [-0.483, -0.783, -0.296], [-0.726, 0.638, -1.803], [0.382, 1.019, 0.753], [0.155, 0.064, 0.26], [0.07, -0.109, -0.296]]}